# Electron affinities of radicals (calculated, isolated molecules, 298.15 K, ±0.02 eV)

radical: anion | electron affinity (eV)
[C]#CC(=C=O)Cc1ccc(OC)cc1: [C-]#CC(=C=O)Cc1ccc(OC)cc1 | 2.806
[C]#CCC(=C=O)C#N: [C-]#CCC(=C=O)C#N | 3.456
[C]#CCC(=C=O)C=O: [C-]#CCC(=C=O)C=O | 3.495
[C]#CCC(=C=O)CC(C)(C)C: [C-]#CCC(=C=O)CC(C)(C)C | 3.248
[C]#CCC(=C=O)CN: [C-]#CCC(=C=O)CN | 3.368
C#CCC(=C=O)C[NH]: C#CCC(=C=O)C[NH-] | 1.505
[C]#CCC(=C=O)Cc1ccncc1: [C-]#CCC(=C=O)Cc1ccncc1 | 3.471